Calculated positions (Å) and forces (eV/Å, ±0.009), distorted molecules. Atoms in the order of the SMILES, hydrogens last

**C/C(=C\CC(=O)O)c1ccncc1**

Energy above the relaxed shape: 6.33 eV

atom x y z Fx Fy Fz
C1 -1.18 -0.41 -1.68 -1.51 5.13 1.19
C2 -0.33 -0.04 -0.58 -1.56 1.81 5.04
C3 0.97 0.01 -0.47 3.06 -2.77 -1.36
C4 1.94 -0.68 -1.57 2.18 7.17 5.55
C5 3.11 -1.48 -0.99 -2.05 1.25 -3.57
O6 3.44 -1.63 0.11 0.73 -0.19 3.52
O7 3.73 -2.03 -2.03 1.52 -1.22 0.08
C8 -1.06 0.50 0.72 -1.73 1.25 -3.47
C9 -2.34 1.37 0.59 5.98 -5.09 -9.67
C10 -2.88 1.76 1.63 -4.35 3.92 6.04
N11 -2.29 1.41 2.83 -24.60 13.82 -1.94
C12 -1.33 0.93 2.92 19.47 -11.77 9.21
C13 -0.62 0.34 1.96 5.33 -3.03 -2.42
H14 -1.45 0.60 -2.14 0.04 -1.41 0.06
H15 -2.05 -0.87 -1.38 -1.63 -1.25 0.42
H16 -0.59 -0.89 -2.28 2.46 -3.07 -4.06
H17 1.53 0.30 0.43 -0.54 0.17 -0.35
H18 2.32 0.37 -1.99 -0.01 -2.58 0.16
H19 1.44 -1.15 -2.23 -2.79 -2.99 -4.21
H20 4.46 -2.55 -1.60 -0.59 0.42 -0.75
H21 -2.65 1.45 -0.51 -0.01 0.43 2.08
H22 -3.77 2.49 1.57 1.28 -1.48 0.78
H23 -1.09 0.61 4.07 0.65 0.62 -2.00
H24 0.31 -0.26 2.19 -1.34 0.85 -0.34

**OCC[C@H](Br)CCCF**

Energy above the relaxed shape: 6.74 eV

atom x y z Fx Fy Fz
O1 1.95 2.70 0.29 -0.46 -1.68 -0.52
C2 2.07 1.79 -1.02 13.50 12.45 2.62
C3 1.04 1.11 -1.16 -14.92 -5.76 0.28
C4 0.58 0.11 -0.02 2.30 0.50 -0.19
Br5 2.07 -1.27 0.04 -0.43 0.34 0.19
C6 -0.74 -0.61 -0.22 4.50 12.67 20.59
C7 -1.17 -1.40 1.11 -1.13 1.70 -1.52
C8 -2.64 -1.94 0.89 -1.88 3.17 4.96
F9 -2.71 -2.73 -0.09 0.71 -3.84 -7.25
H10 2.76 3.21 0.45 -0.02 -0.43 -0.44
H11 2.28 2.78 -1.65 -0.84 -2.81 0.01
H12 3.05 1.31 -0.97 -0.14 -0.42 0.24
H13 0.11 1.82 -1.28 1.31 -1.08 0.33
H14 0.97 0.54 -2.01 0.36 -1.23 -2.34
H15 0.71 0.72 0.94 -0.66 -1.34 -1.02
H16 -1.38 0.30 -0.25 -0.25 -0.41 0.22
H17 -0.98 -1.01 -0.89 -4.83 -11.27 -18.60
H18 -0.44 -2.21 1.18 -0.49 0.07 0.62
H19 -1.16 -0.64 1.96 0.16 -1.35 -0.83
H20 -3.57 -1.16 0.69 2.69 -0.94 0.96
H21 -3.02 -2.70 1.61 0.50 1.67 1.70